## Electron affinities of radicals (computed, gas phase, 298.15 K, ±2 kJ/mol)

| radical | anion | electron affinity (kJ/mol) |
| --- | --- | --- |
| [CH2]C(=O)Nc1nc(N)cs1 | [CH2-]C(=O)Nc1nc(N)cs1 | 212 |
| CC(=O)[N]c1nc(N)cs1 | CC(=O)[N-]c1nc(N)cs1 | 259 |
| CC(=O)Nc1nc([NH])cs1 | CC(=O)Nc1nc([NH-])cs1 | 155 |
| [CH2]C(=O)Nc1nc(O)cs1 | [CH2-]C(=O)Nc1nc(O)cs1 | 224 |
| CC(=O)[N]c1nc(O)cs1 | CC(=O)[N-]c1nc(O)cs1 | 280 |
| CC(=O)Nc1nc([O])cs1 | CC(=O)Nc1nc([O-])cs1 | 218 |
| [CH2]C(=O)Nc1nc(OC(C)=O)cs1 | [CH2-]C(=O)Nc1nc(OC(C)=O)cs1 | 236 |
| CC(=O)[N]c1nc(OC(C)=O)cs1 | CC(=O)[N-]c1nc(OC(C)=O)cs1 | 313 |
| [CH2]C(=O)Oc1csc(NC(C)=O)n1 | [CH2-]C(=O)Oc1csc(NC(C)=O)n1 | 217 |